Molecules in contact, calculated (isolated molecules, best geometry found, against the relaxed molecules far apart, from a machine-learned potential, ±0.1 kcal/mol)

| pair | binding energy (kcal/mol) | closest contact |
| --- | --- | --- |
| C[SiH2]C=O with CC#N | 5.6 | O···H 2.39 Å |
| C[C@@H](N)C#N with Fc1ccccc1 | 5.1 | H···F 2.46 Å |
| c1ccncc1 with C#N | 7.0 | N···H 2.06 Å |
| C#C with CS(C)=O | 5.2 | H···O 2.13 Å |
| O/N=C/[SiH3] with FC(F)F | 5.4 | H···F 2.14 Å |
| CC(=O)[SiH2]CS with CC(=O)O | 10.1 | O···H 1.76 Å |